## Computed vibrations (gas phase, harmonic)

### C[C@@H]1CC[C@H]1NC(=O)[C@H]1CCCCCCO1, C13H23NO2

Vibrational wavenumbers, cm⁻¹: 12, 31, 56, 65, 95, 137, 163, 190, 200, 216, 235, 255, 280, 294, 329, 340, 379, 408, 439, 465, 485, 520, 541, 597, 619, 671, 744, 766, 793, 803, 833, 848, 857, 885, 901, 931, 936, 945, 963, 970, 999, 1004, 1045, 1058, 1071, 1105, 1130, 1138, 1146, 1159, 1164, 1168, 1196, 1204, 1219, 1222, 1250, 1257, 1261, 1265, 1286, 1290, 1295, 1304, 1308, 1333, 1366, 1369, 1380, 1392, 1395, 1402, 1405, 1417, 1419, 1420, 1482, 1486, 1488, 1490, 1501, 1502, 1503, 1506, 1509, 1510, 1565, 1738, 2996, 3020, 3023, 3029, 3030, 3030, 3038, 3043, 3049, 3057, 3058, 3063, 3073, 3077, 3092, 3096, 3097, 3102, 3107, 3107, 3123, 3133, 3610
Zero-point energy: 220.7 kcal/mol
Entropy at 298.15 K (vibrations below 60 cm^-1 counted as 60): 533.5 J/(mol K)
Rotational constants (GHz): 1.127, 0.239, 0.229

### C[C@@H]1CC[C@@H]1NCc1c(F)[nH]c(/C=N\OC(N)=O)c1C#N, C13H16FN5O2

Vibrational wavenumbers, cm⁻¹: 17, 25, 31, 48, 53, 80, 90, 102, 125, 128, 148, 163, 182, 214, 224, 245, 259, 276, 284, 317, 361, 370, 426, 464, 479, 506, 518, 547, 552, 554, 588, 604, 614, 626, 666, 684, 692, 719, 752, 767, 800, 817, 827, 891, 897, 926, 930, 945, 952, 968, 992, 1011, 1020, 1067, 1098, 1115, 1122, 1160, 1178, 1196, 1216, 1222, 1241, 1248, 1260, 1281, 1288, 1303, 1321, 1370, 1376, 1378, 1384, 1404, 1414, 1472, 1481, 1483, 1501, 1504, 1512, 1522, 1526, 1532, 1594, 1640, 1686, 1852, 2276, 3029, 3041, 3051, 3053, 3063, 3074, 3099, 3102, 3106, 3117, 3125, 3187, 3525, 3621, 3624, 3767
Zero-point energy: 183.4 kcal/mol
Entropy at 298.15 K (vibrations below 60 cm^-1 counted as 60): 625.9 J/(mol K)
Rotational constants (GHz): 0.535, 0.153, 0.148

### C[C@@H]1CC[C@H]1NCc1c(F)[nH]c(/C=N/OC(N)=O)c1C#N, C13H16FN5O2

Vibrational wavenumbers, cm⁻¹: 19, 21, 29, 33, 53, 59, 92, 97, 117, 126, 158, 170, 191, 205, 219, 237, 258, 288, 296, 313, 338, 370, 390, 406, 447, 483, 484, 494, 507, 519, 541, 572, 597, 617, 675, 684, 702, 712, 742, 770, 783, 804, 824, 894, 901, 930, 940, 958, 961, 962, 995, 1041, 1060, 1078, 1122, 1123, 1142, 1161, 1178, 1194, 1217, 1223, 1236, 1245, 1256, 1264, 1280, 1316, 1337, 1342, 1365, 1377, 1387, 1406, 1418, 1481, 1483, 1487, 1502, 1503, 1504, 1516, 1523, 1561, 1625, 1646, 1679, 1864, 2275, 3022, 3028, 3035, 3048, 3050, 3058, 3098, 3102, 3108, 3111, 3126, 3154, 3512, 3623, 3636, 3756
Zero-point energy: 182.8 kcal/mol
Entropy at 298.15 K (vibrations below 60 cm^-1 counted as 60): 634.0 J/(mol K)
Rotational constants (GHz): 0.554, 0.129, 0.128

### C[C@@H]1CC[C@H]1NCc1c(F)[nH]c(/C=N\OC(N)=O)c1C#N, C13H16FN5O2

Vibrational wavenumbers, cm⁻¹: 11, 21, 29, 46, 52, 80, 87, 92, 116, 126, 146, 151, 184, 212, 218, 229, 243, 267, 278, 298, 349, 393, 437, 470, 483, 499, 518, 547, 553, 556, 585, 594, 604, 614, 628, 683, 692, 721, 767, 778, 790, 811, 820, 893, 904, 929, 935, 944, 951, 960, 995, 1011, 1034, 1096, 1122, 1138, 1144, 1164, 1176, 1190, 1222, 1226, 1241, 1252, 1266, 1274, 1279, 1314, 1322, 1368, 1378, 1378, 1399, 1408, 1421, 1472, 1481, 1486, 1494, 1502, 1504, 1509, 1525, 1531, 1594, 1640, 1687, 1851, 2277, 2941, 3026, 3055, 3056, 3062, 3062, 3099, 3104, 3105, 3118, 3130, 3187, 3502, 3621, 3624, 3766
Zero-point energy: 183.2 kcal/mol
Entropy at 298.15 K (vibrations below 60 cm^-1 counted as 60): 631.1 J/(mol K)
Rotational constants (GHz): 0.497, 0.148, 0.137

### C[C@@H]1CC[C@@H]1OCCCO, C8H16O2

Vibrational wavenumbers, cm⁻¹: 37, 58, 98, 127, 147, 201, 261, 285, 299, 356, 369, 431, 485, 535, 559, 678, 771, 832, 840, 894, 919, 926, 935, 957, 967, 994, 1029, 1088, 1102, 1119, 1140, 1154, 1180, 1193, 1218, 1236, 1249, 1262, 1266, 1288, 1300, 1310, 1373, 1375, 1382, 1399, 1416, 1440, 1462, 1472, 1483, 1503, 1506, 1514, 1517, 1529, 2980, 2987, 3002, 3025, 3037, 3044, 3068, 3070, 3081, 3091, 3096, 3112, 3118, 3122, 3136, 3768
Zero-point energy: 147.5 kcal/mol
Entropy at 298.15 K (vibrations below 60 cm^-1 counted as 60): 431.7 J/(mol K)
Rotational constants (GHz): 2.336, 0.776, 0.664